**Calculated isomers of C3H5NO2 (isolated molecules, 298.15 K, machine-learned potential, ±0.7 kJ/mol)**

isomer	enthalpy above the lowest of these (kJ/mol)
C/C=C/[N+](=O)[O-]	0
C/C=C\[N+](=O)[O-]	11